Enthalpies of isomers of C7H11NO2, calculated (gas phase, 298.15 K, ±0.2 kcal/mol)

isomer,ΔH relative to the lowest isomer listed (kcal/mol)
CC[C@H](C=O)/C=C/C(N)=O,0.0
CC[C@H](C=O)/C=C\C(N)=O,0.1